## Isomers of C9H8BrF3S, calculated (gas phase, 298.15 K, ±0.03 eV)

{"isomer": "FC(F)(F)c1ccc(C[C@H](S)Br)cc1", "relative_enthalpy_ev": 0.000}
{"isomer": "FC(F)(F)c1ccc(CSCBr)cc1", "relative_enthalpy_ev": 0.028}